**Reaction energies, computed (isolated molecules, 298.15 K, ±2 kJ/mol)**

{"reaction": "N=C=NC[N+](=O)[O-] + 3 [H][H] = N=C=NCN + 2 O", "type": "reduction of the nitro group with hydrogen", "reaction_enthalpy_kj_per_mol": -450}
{"reaction": "N=C=NC[N+](=O)[O-] + ClCl = N=C=NC(Cl)[N+](=O)[O-] + Cl", "type": "chlorination of a saturated carbon", "reaction_enthalpy_kj_per_mol": -105}
{"reaction": "O=C(O)CC#CCF + CO = COC(=O)CC#CCF + O", "type": "esterification with methanol", "reaction_enthalpy_kj_per_mol": -22}
{"reaction": "O=C(O)CC#CCF + C = C#CCC(=O)O + CCF", "type": "exchange of groups with methane", "reaction_enthalpy_kj_per_mol": 7}